Electron affinities of radicals, calculated (isolated molecules, 298.15 K, ±2 kJ/mol)

radical: anion, electron affinity (kJ/mol)
- C=C[C](C1CC1)S(C)=O: C=C[C-](C1CC1)S(C)=O, 161.9
- [CH2]S(=O)C(C=C)C1CC1: C=CC(C1CC1)S([CH2-])=O, 177.7
- CCNC1(C#N)CC1[S]: CCNC1(C#N)CC1[S-], 267.2
- [C]#CCC1C=CCOO1: [C-]#CCC1C=CCOO1, 308.6
- C=CCOC=CB([O])O: C=CCOC=CB([O-])O, 301.5
- [C]#CCC=NCC(C)C: [C-]#CCC=NCC(C)C, 300.6
- [C]#CC1CCO1: [C-]#CC1CCO1, 306.0
- CC(C)OC(=O)[CH]F: CC(C)OC(=O)[CH-]F, 158.0